Vibrations of C=CO[C@@H](/C=C\CN)CCl, C7H12ClNO, calculated (gas phase, harmonic)

Vibrational wavenumbers, cm⁻¹: 20, 66, 78, 92, 143, 158, 195, 237, 254, 276, 375, 415, 430, 526, 597, 645, 709, 733, 804, 823, 834, 845, 917, 988, 991, 997, 1012, 1047, 1084, 1118, 1140, 1177, 1216, 1241, 1264, 1281, 1316, 1345, 1355, 1383, 1401, 1447, 1451, 1476, 1514, 1660, 1679, 1715, 3005, 3057, 3071, 3094, 3152, 3162, 3172, 3182, 3210, 3275, 3504, 3594
Zero-point energy: 484.2 kJ/mol
Entropy at 298.15 K (vibrations below 60 cm^-1 counted as 60): 450.2 J/(mol K)
Rotational constants (GHz): 1.452, 0.642, 0.522